A molecule relaxed and distorted: calculated positions (Å); atoms in the order of the SMILES, hydrogens last

C/N=C(/F)CCCl

Relaxed:
{"atoms": ["C", "N", "C", "F", "C", "C", "Cl", "H", "H", "H", "H", "H", "H", "H"],
 "positions": [[-2.152, -0.048, 0.157], [-1.337, 0.889, -0.586], [-0.129, 0.668, -0.799], [0.557, 1.624, -1.469], [0.791, -0.464, -0.467], [1.854, -0.055, 0.537], [1.119, 0.297, 2.125], [-2.532, 0.463, 1.04], [-1.636, -0.952, 0.481], [-3.007, -0.324, -0.456], [1.292, -0.766, -1.389], [0.235, -1.317, -0.089], [2.375, 0.842, 0.221], [2.568, -0.857, 0.692]]}

521 meV higher:
{"atoms": ["C", "N", "C", "F", "C", "C", "Cl", "H", "H", "H", "H", "H", "H", "H"],
 "positions": [[-2.152, -0.048, 0.157], [-1.457, 0.911, -0.564], [-0.129, 0.668, -0.799], [0.557, 1.624, -1.469], [0.791, -0.464, -0.467], [1.854, -0.055, 0.537], [1.119, 0.297, 2.125], [-2.532, 0.463, 1.04], [-1.636, -0.952, 0.481], [-3.007, -0.324, -0.456], [1.292, -0.766, -1.389], [0.235, -1.317, -0.089], [2.375, 0.842, 0.221], [2.568, -0.857, 0.692]]}